Calculated conformers of CC[SiH2]C(=O)O (isolated molecules, atoms numbered as in the SMILES, hydrogens last, from a machine-learned potential, ±0.4 kJ/mol)

conformer: shape | relative energy (kJ/mol)
- 1: C1-C2-Si3-C4 -64°; C2-Si3-C4-O5 -13°; Si3-C4-O6-H14 179° | 0.0
- 2: C1-C2-Si3-C4 180°; C2-Si3-C4-O5 0°; Si3-C4-O6-H14 180° | 2.1
- 3: C1-C2-Si3-C4 60°; C2-Si3-C4-O5 -152°; Si3-C4-O6-H14 178° | 2.4
- 4: C1-C2-Si3-C4 60°; C2-Si3-C4-O5 40°; Si3-C4-O6-H14 2° | 18.1